Conformers, calculated (gas phase, atoms numbered as in the SMILES, hydrogens last, ±0.1 kcal/mol):

**COC[C@@H]1CC[C@H]1[Si](C)(C)C**

{"conformer": "1", "shape": "C1-O2-C3-C4 -177°; O2-C3-C4-C5 175°; C6-C7-Si8-C9 64°", "relative_energy_kcal_per_mol": 0.00}
{"conformer": "2", "shape": "C1-O2-C3-C4 -179°; O2-C3-C4-C5 55°; C6-C7-Si8-C9 -64°", "relative_energy_kcal_per_mol": 0.45}
{"conformer": "3", "shape": "C1-O2-C3-C4 180°; O2-C3-C4-C5 -72°; C6-C7-Si8-C9 170°", "relative_energy_kcal_per_mol": 0.47}
{"conformer": "4", "shape": "C1-O2-C3-C4 179°; O2-C3-C4-C5 -69°; C6-C7-Si8-C9 55°", "relative_energy_kcal_per_mol": 0.64}
{"conformer": "5", "shape": "C1-O2-C3-C4 180°; O2-C3-C4-C5 50°; C6-C7-Si8-C9 -70°", "relative_energy_kcal_per_mol": 0.66}

**COC[C@@H]1CC[C@H]1c1ccc(C#N)cc1**

{"conformer": "1", "shape": "C1-O2-C3-C4 -179°; O2-C3-C4-C5 176°; C6-C7-C8-C9 143°", "relative_energy_kcal_per_mol": 0.00}
{"conformer": "2", "shape": "C1-O2-C3-C4 -180°; O2-C3-C4-C5 53°; C6-C7-C8-C9 48°", "relative_energy_kcal_per_mol": 0.17}
{"conformer": "3", "shape": "C1-O2-C3-C4 -179°; O2-C3-C4-C5 56°; C6-C7-C8-C9 143°", "relative_energy_kcal_per_mol": 0.80}
{"conformer": "4", "shape": "C1-O2-C3-C4 -180°; O2-C3-C4-C5 -70°; C6-C7-C8-C9 -126°", "relative_energy_kcal_per_mol": 1.02}
{"conformer": "5", "shape": "C1-O2-C3-C4 179°; O2-C3-C4-C5 -69°; C6-C7-C8-C9 126°", "relative_energy_kcal_per_mol": 1.38}

**COC[C@@H]1CC[C@@H]1c1ccco1**

{"conformer": "1", "shape": "C1-O2-C3-C4 172°; O2-C3-C4-C5 39°; C6-C7-C8-C9 -11°", "relative_energy_kcal_per_mol": 0.00}
{"conformer": "2", "shape": "C1-O2-C3-C4 177°; O2-C3-C4-C5 -75°; C6-C7-C8-C9 142°", "relative_energy_kcal_per_mol": 0.15}
{"conformer": "3", "shape": "C1-O2-C3-C4 -75°; O2-C3-C4-C5 -70°; C6-C7-C8-C9 140°", "relative_energy_kcal_per_mol": 1.39}
{"conformer": "4", "shape": "C1-O2-C3-C4 171°; O2-C3-C4-C5 45°; C6-C7-C8-C9 -178°", "relative_energy_kcal_per_mol": 1.51}
{"conformer": "5", "shape": "C1-O2-C3-C4 -71°; O2-C3-C4-C5 -62°; C6-C7-C8-C9 -2°", "relative_energy_kcal_per_mol": 1.54}

**COC[C@@H]1CC[C@H]1c1ccco1**

{"conformer": "1", "shape": "C1-O2-C3-C4 178°; O2-C3-C4-C5 51°; C6-C7-C8-C9 -130°", "relative_energy_kcal_per_mol": 0.00}
{"conformer": "2", "shape": "C1-O2-C3-C4 -180°; O2-C3-C4-C5 -71°; C6-C7-C8-C9 -133°", "relative_energy_kcal_per_mol": 0.89}
{"conformer": "3", "shape": "C1-O2-C3-C4 -179°; O2-C3-C4-C5 174°; C6-C7-C8-C9 -125°", "relative_energy_kcal_per_mol": 1.24}
{"conformer": "4", "shape": "C1-O2-C3-C4 180°; O2-C3-C4-C5 177°; C6-C7-C8-C9 125°", "relative_energy_kcal_per_mol": 1.36}

**COc1ccc([C@@H]2CC[C@H]2C(F)(F)F)cc1**

{"conformer": "1", "shape": "C1-O2-C3-C4 0°; C5-C6-C7-C8 -133°; C9-C10-C11-F12 51°", "relative_energy_kcal_per_mol": 0.00}
{"conformer": "2", "shape": "C1-O2-C3-C4 -1°; C5-C6-C7-C8 -8°; C9-C10-C11-F12 -64°", "relative_energy_kcal_per_mol": 0.55}
{"conformer": "3", "shape": "C1-O2-C3-C4 179°; C5-C6-C7-C8 44°; C9-C10-C11-F12 50°", "relative_energy_kcal_per_mol": 1.42}
{"conformer": "4", "shape": "C1-O2-C3-C4 0°; C5-C6-C7-C8 36°; C9-C10-C11-F12 -70°", "relative_energy_kcal_per_mol": 1.61}
{"conformer": "5", "shape": "C1-O2-C3-C4 -1°; C5-C6-C7-C8 25°; C9-C10-C11-F12 170°", "relative_energy_kcal_per_mol": 1.64}

**COc1ccc([C@@H]2CC[C@@H]2CC#N)cc1**

{"conformer": "1", "shape": "C1-O2-C3-C4 -179°; C5-C6-C7-C8 18°; C9-C10-C11-C12 -177°", "relative_energy_kcal_per_mol": 0.00}
{"conformer": "2", "shape": "C1-O2-C3-C4 179°; C5-C6-C7-C8 -167°; C9-C10-C11-C12 -178°", "relative_energy_kcal_per_mol": 0.24}
{"conformer": "3", "shape": "C1-O2-C3-C4 179°; C5-C6-C7-C8 169°; C9-C10-C11-C12 71°", "relative_energy_kcal_per_mol": 0.28}
{"conformer": "4", "shape": "C1-O2-C3-C4 -179°; C5-C6-C7-C8 -11°; C9-C10-C11-C12 71°", "relative_energy_kcal_per_mol": 0.46}
{"conformer": "5", "shape": "C1-O2-C3-C4 179°; C5-C6-C7-C8 -165°; C9-C10-C11-C12 67°", "relative_energy_kcal_per_mol": 0.66}